## Bond strengths of C(#Cn1cccn1)c1cccnn1 (calculated, isolated molecules, 298.15 K, machine-learned potential, ±2 kJ/mol)

bond	radicals formed	bond dissociation enthalpy (kJ/mol)
C-C	[C]#Cn1cccn1 + [c]1cccnn1	534.7
C-N	[C]#Cc1cccnn1 + C1=C[N]N=C1	514.8
C-H	C(#Cn1[c]ccn1)c1cccnn1 + hydrogen atom, [H]	507.3
C-H	C(#Cn1c[c]cn1)c1cccnn1 + hydrogen atom, [H]	505.8
C-H	C(#Cn1cc[c]n1)c1cccnn1 + hydrogen atom, [H]	491.3
C-H	C(#Cn1cccn1)c1[c]ccnn1 + hydrogen atom, [H]	469.7
C-H	C(#Cn1cccn1)c1c[c]cnn1 + hydrogen atom, [H]	466.7
C-H	C(#Cn1cccn1)c1cc[c]nn1 + hydrogen atom, [H]	457.3